# Heats of reaction, calculated (gas phase, 298.15 K, ±1.7 to 4 kJ/mol)

reaction	type	reaction enthalpy (kJ/mol)	Gibbs energy of reaction (kJ/mol)
CC(=O)C(Cl)NC(=O)c1ccccc1 + O[N+](=O)[O-] (nitric acid) = CC(=O)C(Cl)NC(=O)c1cccc([N+](=O)[O-])c1 + O (water)	nitration of the aromatic ring with nitric acid	-122.0	-115.2
CC(=O)C(Cl)NC(=O)c1ccccc1 + O (water) = CC(=O)C(N)Cl + O=C(O)c1ccccc1 (benzoic acid)	hydrolysis of the C(=O)-N bond	7.4	1.2
CC(=O)C(Cl)NC(=O)c1ccccc1 + NO (hydroxylamine) = CC(=NO)C(Cl)NC(=O)c1ccccc1 + O (water)	oxime formation	-36.5	-26.8
CC(=O)C(Cl)NC(=O)c1ccccc1 + ClCl (chlorine) = CC(=O)C(Cl)NC(=O)c1cccc(Cl)c1 + Cl (hydrogen chloride)	chlorination of the aromatic ring	-120.2	-117.2
CC(C)(C)COC(=O)c1cccc(F)c1 + ClCl (chlorine) = CC(C)(C)COC(=O)c1cc(F)ccc1Cl + Cl (hydrogen chloride)	chlorination of the aromatic ring	-98.7	-95.5
CC(C)(C)COC(=O)c1cccc(F)c1 + ClCl (chlorine) = CC(C)(CCl)COC(=O)c1cccc(F)c1 + Cl (hydrogen chloride)	chlorination of a saturated carbon	-119.4	-115.1
CC(C)(C)COC(=O)c1cccc(F)c1 + C (methane) = CC(C)(C)C (neopentane) + COC(=O)c1cccc(F)c1	exchange of groups with methane	23.4	19.1
CC(C)(C)COC(=O)c1cccc(F)c1 + O[N+](=O)[O-] (nitric acid) = CC(C)(C)COC(=O)c1cccc(F)c1[N+](=O)[O-] + O (water)	nitration of the aromatic ring with nitric acid	-84.4	-76.1
O=C1C=CCC(C2CO2)C1 + BrBr (bromine) = O=C1CC(C2CO2)CC(Br)C1Br	addition of bromine to the C=C bond	-93.6	-44.9
O=C1C=CCC(C2CO2)C1 + O (water) = O=C1CC(O)CC(C2CO2)C1	addition of water to the C=C bond	-29.5	17.5
O=C1C=CCC(C2CO2)C1 + ClCl (chlorine) = O=C1C=CC(Cl)C(C2CO2)C1 + Cl (hydrogen chloride)	chlorination of a saturated carbon	-120.9	-118.1
O=C1C=CCC(C2CO2)C1 + Cl (hydrogen chloride) = O=C1CC(C2CO2)CCC1Cl	addition of hydrogen chloride to the C=C bond	-42.1	3.6
CCCSCCC + C (methane) = CCC (propane) + CCCSC	exchange of groups with methane	13.6	2.4
CCCSCCC + ClCl (chlorine) = CCCSC(Cl)CC + Cl (hydrogen chloride)	chlorination of a saturated carbon	-129.3	-128.6
CCCSCCC + ClCl (chlorine) = CCCSCCCCl + Cl (hydrogen chloride)	chlorination of a saturated carbon	-122.6	-121.1
CCCSCCC + OO (hydrogen peroxide) = CCCS(=O)CCC + O (water)	oxidation of the sulfur atom with hydrogen peroxide	-221.8	-219.8
CN(C)CCC(O)CC(N)=O + ClCl (chlorine) = CN(CCl)CCC(O)CC(N)=O + Cl (hydrogen chloride)	chlorination of a saturated carbon	-125.2	-126.8
CN(C)CCC(O)CC(N)=O + C (methane) = CCCN(C)C + NC(=O)CCO	exchange of groups with methane	44.6	28.7
CN(C)CCC(O)CC(N)=O = CN(C)CCC(=O)CC(N)=O + [H][H] (hydrogen)	loss of hydrogen from the alcohol	82.2	40.6
CN(C)CCC(O)CC(N)=O + ClCl (chlorine) = CN(C)CCC(O)(Cl)CC(N)=O + Cl (hydrogen chloride)	chlorination of a saturated carbon	-150.3	-146.7
C=CCCN + BrBr (bromine) = NCCC(Br)CBr	addition of bromine to the C=C bond	-123.0	-75.9
C=CCCN + C (methane) = C=CCC (1-butene) + CN (methylamine)	exchange of groups with methane	21.6	13.0
C=CCCN + [H][H] (hydrogen) = CCCCN	hydrogenation of the C=C bond	-123.0	-88.0
C=CCCN + C (methane) = C=CC (propene) + CCN (ethylamine)	exchange of groups with methane	12.3	3.9
COC(=O)COc1cccc(C2CC2)c1 + [H][H] (hydrogen) = CCCc1cccc(OCC(=O)OC)c1	opening of the three-membered ring with hydrogen	-149.0	-117.8
COC(=O)COc1cccc(C2CC2)c1 + ClCl (chlorine) = COC(=O)COc1ccc(Cl)c(C2CC2)c1 + Cl (hydrogen chloride)	chlorination of the aromatic ring	-119.6	-117.2
COC(=O)COc1cccc(C2CC2)c1 + [H][H] (hydrogen) = COC(=O)COc1cccc(C(C)C)c1	opening of the three-membered ring with hydrogen	-153.5	-120.5
COC(=O)COc1cccc(C2CC2)c1 + O[N+](=O)[O-] (nitric acid) = COC(=O)COc1cccc(C2CC2)c1[N+](=O)[O-] + O (water)	nitration of the aromatic ring with nitric acid	-101.5	-96.8
CS(=O)(=O)C1CN(N)CCO1 + ClCl (chlorine) = CS(=O)(=O)C1OCCN(N)C1Cl + Cl (hydrogen chloride)	chlorination of a saturated carbon	-133.8	-129.8
CS(=O)(=O)C1CN(N)CCO1 + ClCl (chlorine) = CS(=O)(=O)C1(Cl)CN(N)CCO1 + Cl (hydrogen chloride)	chlorination of a saturated carbon	-122.0	-118.3
C=CC=C(Br)C=O + Br (hydrogen bromide) = O=CC(Br)=CCCBr	addition of hydrogen bromide to the C=C bond	-52.5	-8.0
C=CC=C(Br)C=O + C=CC=C (1,3-butadiene) = C=CC1CC=CCC1(Br)C=O	Diels-Alder reaction with 1,3-butadiene	-148.3	-86.6
C=CC=C(Br)C=O + CN (methylamine) = C=CC=C(Br)C=NC + O (water)	imine formation with methylamine	-19.4	-16.1
C=CC=C(Br)C=O + Cl (hydrogen chloride) = C=CC(Cl)C(Br)C=O	addition of hydrogen chloride to the C=C bond	-24.3	19.2
CS(=O)(=O)c1cccc(C(=O)OCC(N)=O)c1 + ClCl (chlorine) = CS(=O)(=O)c1cc(Cl)cc(C(=O)OCC(N)=O)c1 + Cl (hydrogen chloride)	chlorination of the aromatic ring	-115.2	-112.6
CS(=O)(=O)c1cccc(C(=O)OCC(N)=O)c1 + O[N+](=O)[O-] (nitric acid) = CS(=O)(=O)c1cc(C(=O)OCC(N)=O)ccc1[N+](=O)[O-] + O (water)	nitration of the aromatic ring with nitric acid	-85.5	-74.9
CS(=O)(=O)c1cccc(C(=O)OCC(N)=O)c1 + O (water) = CS(=O)(=O)c1cccc(C(=O)OCC(=O)O)c1 + N (ammonia)	hydrolysis of the C(=O)-N bond	9.4	12.4
CS(=O)(=O)c1cccc(C(=O)OCC(N)=O)c1 + C (methane) = Cc1cccc(S(C)(=O)=O)c1 + NC(=O)COC=O	exchange of groups with methane	38.2	23.4
C#Cc1ccc(CC)[nH]1 + ClCl (chlorine) = C#Cc1ccc(CCCl)[nH]1 + Cl (hydrogen chloride)	chlorination of a saturated carbon	-123.1	-119.1
C#Cc1ccc(CC)[nH]1 + O[N+](=O)[O-] (nitric acid) = C#Cc1cc([N+](=O)[O-])c(CC)[nH]1 + O (water)	nitration of the aromatic ring with nitric acid	-131.9	-124.2
C#Cc1ccc(CC)[nH]1 + O[N+](=O)[O-] (nitric acid) = C#Cc1[nH]c(CC)cc1[N+](=O)[O-] + O (water)	nitration of the aromatic ring with nitric acid	-120.4	-114.5
C#Cc1ccc(CC)[nH]1 + C (methane) = C#Cc1ccc(C)[nH]1 + CC (ethane)	exchange of groups with methane	9.7	5.9
COC(CCl)(OC)C1CC1 + [H][H] (hydrogen) = CCCC(CCl)(OC)OC	opening of the three-membered ring with hydrogen	-136.9	-106.3
COC(CCl)(OC)C1CC1 + [H][H] (hydrogen) = COC(CCl)(OC)C(C)C	opening of the three-membered ring with hydrogen	-146.0	-112.0
COC(CCl)(OC)C1CC1 + ClCl (chlorine) = COC(CCl)(OC)C1CC1Cl + Cl (hydrogen chloride)	chlorination of a saturated carbon	-121.3	-119.6
COC(CCl)(OC)C1CC1 + O (water) = COC(CO)(OC)C1CC1 + Cl (hydrogen chloride)	exchange of chlorine for hydroxyl	18.7	20.2